Acidities (computed, gas phase, 298.15 K, machine-learned potential, ±2 kJ/mol):

**CC(C)(C)C(CO)CCN**

| ion formed | atom | deprotonation enthalpy (kJ/mol) |
| --- | --- | --- |
| CC(C)(C)C(C[O-])CCN | O | 1534.7 |
| CC(C)(C)C(CO)CC[NH-] | N | 1641.7 |

**COC(=O)C1CC(C(F)(F)F)CO1**

| ion formed | atom | deprotonation enthalpy (kJ/mol) |
| --- | --- | --- |
| COC(=O)[C-]1CC(C(F)(F)F)CO1 | C | 1542.0 |

**N#CC1CCCC1CN**

| ion formed | atom | deprotonation enthalpy (kJ/mol) |
| --- | --- | --- |
| N#C[C-]1CCCC1CN | C | 1545.5 |
| N#CC1CCCC1C[NH-] | N | 1600.5 |

**COC1COC([N+](=O)[O-])C1**

| ion formed | atom | deprotonation enthalpy (kJ/mol) |
| --- | --- | --- |
| COC1CO[C-]([N+](=O)[O-])C1 | C | 1507.1 |

**CC(=O)c1ccccc1C=O**

| ion formed | atom | deprotonation enthalpy (kJ/mol) |
| --- | --- | --- |
| [CH2-]C(=O)c1ccccc1C=O | C | 1475.6 |

**CC(=O)OCC(=O)CC(O)CO**

| ion formed | atom | deprotonation enthalpy (kJ/mol) |
| --- | --- | --- |
| CC(=O)O[CH-]C(=O)CC(O)CO | C | 1442.4 |
| CC(=O)OCC(=O)[CH-]C(O)CO | C | 1444.0 |
| [CH2-]C(=O)OCC(=O)CC(O)CO | C | 1460.0 |
| CC(=O)OCC(=O)CC([O-])CO | O | 1473.7 |
| CC(=O)OCC(=O)CC(O)C[O-] | O | 1477.2 |